# Tautomers (computed, gas phase, 298.15 K, machine-learned potential, ±0.02 eV)

tautomer A,tautomer B,ΔH (A to B) (eV),ΔG (A to B) (eV),B at equilibrium (%)
CC(=O)Nc1ccc(-c2ccccc2)nn1,CC(O)=Nc1ccc(-c2ccccc2)nn1,0.225,0.264,<1
CC(=O)Nc1ccc(-c2ccccc2)nn1,CC(=O)N=c1ccc(-c2ccccc2)n[nH]1,0.181,0.204,<1
CC(=O)Nc1ccc(-c2ccccc2)nn1,C=C(O)N=c1ccc(-c2ccccc2)n[nH]1,1.209,1.253,<1
CC(=O)Nc1ccc(-c2ccccc2)nn1,C=C(O)Nc1ccc(-c2ccccc2)nn1,0.957,0.991,<1
CN(C)C=CC(=O)CP(C)C,CN(C)C=CC(O)=CP(C)C,0.382,0.391,<1
CNC(=O)OCCO,CN=C(O)OCCO,0.799,0.820,<1
NC(=O)C1CNC1=O,NC(=O)C1CN=C1O,0.796,0.795,<1
NC(=O)C1CNC1=O,NC(O)=C1CNC1=O,0.856,0.863,<1
NC(=O)C1CNC1=O,N=C(O)C1CN=C1O,1.319,1.332,<1
NC(=O)C1CNC1=O,N=C(O)C1=C(O)NC1,1.611,1.626,<1
C=C(C=CC1CC1)NC(C)=O,C=C(O)NC(C)=CC=C1CC1,1.353,1.345,<1
C=C(C=CC1CC1)NC(C)=O,CC(=O)N=C(C)C=CC1CC1,0.056,0.049,13
C=C(C=CC1CC1)NC(C)=O,CC(=CC=C1CC1)N=C(C)O,0.665,0.676,<1
C=C(C=CC1CC1)NC(C)=O,C=C(C=CC1CC1)N=C(C)O,0.331,0.351,<1
C#CCC(=O)c1cccc(C=O)c1,C#CC=C(O)c1cccc(C=O)c1,0.097,0.103,2